Deprotonation enthalpies of NC(=O)N1CCN(Br)CC1, calculated (isolated molecules, 298.15 K, machine-learned potential, ±2 kJ/mol)

ion formed	atom	deprotonation enthalpy (kJ/mol)
[NH-]C(=O)N1CCN(Br)CC1	N	1475